Tautomers (calculated, isolated molecules, 298.15 K, ±0.4 to 0.9 kcal/mol)

tautomer A: tautomer B | ΔH (A to B) (kcal/mol) | ΔG (A to B) (kcal/mol)
O=[N+]([O-])c1ccc2[nH]c(CO)nc2c1: O=[N+]([O-])c1ccc2nc(CO)[nH]c2c1 | -0.1 | -0.1
CCC(CCF)=NO: CCC(CCF)N=O | 17.2 | 16.7
N#CC=C(S)OCO: N#CCC(=S)OCO | -8.1 | -7.8
COC(=O)c1ccc2c(c1)N=CC2C(F)(F)F: COC(=O)c1ccc2c(C(F)(F)F)c[nH]c2c1 | -12.3 | -12.5
COC(=O)C1C=CC2=C(C(F)(F)F)C=NC2=C1: COC(=O)c1ccc2c(C(F)(F)F)c[nH]c2c1 | -37.7 | -37.5
COC(O)=c1ccc2c(c1)N=CC=2C(F)(F)F: COC(=O)c1ccc2c(C(F)(F)F)c[nH]c2c1 | -43.1 | -43.0
CSC(OC(=O)O)(B(O)O)c1ncc(C)cc1C(=N)O: CSC(OC(=O)O)(B(O)O)c1ncc(C)cc1C(N)=O | -14.7 | -14.7
O=NOCC(=O)OC=C(O)O: O=NOCC(=O)OCC(=O)O | -25.2 | -25.6
O=NOC=C(O)OC=C(O)O: O=NOCC(=O)OCC(=O)O | -50.4 | -50.0
O=NOC=C(O)OCC(=O)O: O=NOCC(=O)OCC(=O)O | -26.3 | -26.5
C#CCC(O)C=C(O)OC: C#CCC(O)CC(=O)OC | -26.0 | -26.0
CC(C)(C)CCCC=CO: CC(C)(C)CCCCC=O | -8.4 | -8.8
O=C1CC(C(F)F)=C(O)N1: O=C1CC(C(F)F)C(=O)N1 | -21.4 | -21.2
O=C1NC(O)=CC1C(F)F: O=C1CC(C(F)F)C(=O)N1 | -23.8 | -23.5
O=C1CC(C(F)F)C(O)=N1: O=C1CC(C(F)F)C(=O)N1 | -17.1 | -17.2
O=C1N=C(O)CC1C(F)F: O=C1CC(C(F)F)C(=O)N1 | -15.2 | -15.3
CSc1ccc2c(c1)=NCC=2S: CSc1ccc2c(S)c[nH]c2c1 | -24.6 | -24.2
CSc1ccc2c(c1)NCC2=S: CSc1ccc2c(S)c[nH]c2c1 | -6.9 | -7.8
CC(=O)OC1C=C(O)N(C(=N)O)C1: CC(=O)OC1CC(=O)N(C(N)=O)C1 | -39.6 | -39.6
C=C(O)OC1CC(=O)N(C(N)=O)C1: CC(=O)OC1CC(=O)N(C(N)=O)C1 | -26.3 | -27.0
C=C(O)OC1CC(=O)N(C(=N)O)C1: CC(=O)OC1CC(=O)N(C(N)=O)C1 | -44.7 | -46.2
CC(=O)OC1C=C(O)N(C(N)=O)C1: CC(=O)OC1CC(=O)N(C(N)=O)C1 | -21.1 | -21.2